Calculated bonds broken and formed (isolated molecules, 298.15 K, bond dissociation enthalpies in kcal/mol, ±0.5 kcal/mol)

CCCC(C(=O)O)C(=O)NCNC(C)=O + C -> CNCNC(C)=O + CCCC(C=O)C(=O)O; broken N-C in CCCC(C(=O)O)C(=O)NCNC(C)=O 102.0, C-H in C 104.7; formed N-C in CNCNC(C)=O 82.1, C-H in CCCC(C=O)C(=O)O 90.0; ΔH 206.7 - 172.1 = 34.6 kcal/mol

NC(=O)C1CN1OC(F)(F)F + C -> CC(=O)C1CN1OC(F)(F)F + N; broken C-N in NC(=O)C1CN1OC(F)(F)F 102.7, C-H in C 104.7; formed C-C in CC(=O)C1CN1OC(F)(F)F 87.2, N-H in N 107.2; ΔH 207.4 - 194.4 = 13.0 kcal/mol

NC(=O)c1nc(C(=O)O)cs1 + Cl -> NC(=O)Cl + O=C(O)c1cscn1; broken C-C in NC(=O)c1nc(C(=O)O)cs1 103.1, Cl-H in Cl 103.0; formed C-Cl in NC(=O)Cl 84.4, C-H in O=C(O)c1cscn1 113.1; ΔH 206.1 - 197.5 = 8.6 kcal/mol